**Conformers, computed (isolated molecules, atoms numbered as in the SMILES, hydrogens last, ±0.4 kJ/mol)**

**CO[C@@H]1CC[C@@H](Cl)[C@@H]2CC[C@H](CNc3ccccc3)C[C@H]21**

conformer: shape | relative energy (kJ/mol)
1: C1-O2-C3-C4 -74°; C10-C11-C12-N13 63°; C11-C12-N13-C14 175°; C12-N13-C14-C15 -164°; O2 on C3 equatorial; Cl7 on C6 equatorial; C9 on C8 equatorial; C20 on C21 equatorial; C6 on C8 equatorial; C12 on C11 axial; C3 on C21 equatorial | 0.00
2: C1-O2-C3-C4 -74°; C10-C11-C12-N13 64°; C11-C12-N13-C14 -88°; C12-N13-C14-C15 147°; O2 on C3 equatorial; Cl7 on C6 equatorial; C9 on C8 equatorial; C20 on C21 equatorial; C6 on C8 equatorial; C12 on C11 axial; C3 on C21 equatorial | 3.46
3: C1-O2-C3-C4 -73°; C10-C11-C12-N13 -71°; C11-C12-N13-C14 110°; C12-N13-C14-C15 161°; O2 on C3 equatorial; Cl7 on C6 equatorial; C9 on C8 equatorial; C20 on C21 equatorial; C6 on C8 equatorial; C12 on C11 axial; C3 on C21 equatorial | 9.54
4: C1-O2-C3-C4 -74°; C10-C11-C12-N13 -73°; C11-C12-N13-C14 165°; C12-N13-C14-C15 146°; O2 on C3 equatorial; Cl7 on C6 equatorial; C9 on C8 equatorial; C20 on C21 equatorial; C6 on C8 equatorial; C12 on C11 axial; C3 on C21 equatorial | 14.73

**CO[C@@H]1CC[C@@H](Cl)CC[C@H]1[N+](=O)[O-]**

1: C1-O2-C3-C4 -85°; C9-C10-N11-O12 -94° | 0.00
2: C1-O2-C3-C4 -153°; C9-C10-N11-O12 67° | 2.21
3: C1-O2-C3-C4 -68°; C9-C10-N11-O12 84° | 2.56
4: C1-O2-C3-C4 -93°; C9-C10-N11-O12 70° | 7.44
5: C1-O2-C3-C4 -92°; C9-C10-N11-O12 78° | 8.69

**CO[C@@H]1CC[C@H](Cl)CC[C@@H]1[N+](=O)[O-]**

1: C1-O2-C3-C4 -79°; C9-C10-N11-O12 -14° | 0.00
2: C1-O2-C3-C4 -161°; C9-C10-N11-O12 126° | 2.48
3: C1-O2-C3-C4 -158°; C9-C10-N11-O12 169° | 2.94
4: C1-O2-C3-C4 -84°; C9-C10-N11-O12 119° | 7.02
5: C1-O2-C3-C4 -162°; C9-C10-N11-O12 104° | 9.83

**CO[C@@H]1CC[C@@H](F)[C@H](NS(=O)(=O)c2ccccc2)C1**

1: C1-O2-C3-C4 -165°; C6-C8-N9-S10 148°; C8-N9-S10-O11 164°; N9-S10-C13-C14 114°; O2 on C3 axial; F7 on C6 axial; N9 on C8 axial; hydrogen bond N9-H···O2 2.04 Å | 0.00
2: C1-O2-C3-C4 -70°; C6-C8-N9-S10 137°; C8-N9-S10-O11 164°; N9-S10-C13-C14 106°; O2 on C3 axial; F7 on C6 axial; N9 on C8 axial; hydrogen bond N9-H···O2 2.01 Å | 2.67
3: C1-O2-C3-C4 -70°; C6-C8-N9-S10 96°; C8-N9-S10-O11 166°; N9-S10-C13-C14 -77°; O2 on C3 axial; F7 on C6 axial; N9 on C8 axial; hydrogen bond N9-H···O2 2.04 Å | 2.73
4: C1-O2-C3-C4 -167°; C6-C8-N9-S10 172°; C8-N9-S10-O11 -154°; N9-S10-C13-C14 56°; O2 on C3 equatorial; F7 on C6 equatorial; N9 on C8 equatorial | 9.69
5: C1-O2-C3-C4 -76°; C6-C8-N9-S10 137°; C8-N9-S10-O11 31°; N9-S10-C13-C14 -68°; O2 on C3 equatorial; F7 on C6 equatorial; N9 on C8 equatorial | 17.11

**CO[C@@H]1CC[C@H](F)[C@@H](NS(=O)(=O)c2ccccc2)C1**

1: C1-O2-C3-C4 -73°; C6-C8-N9-S10 -84°; C8-N9-S10-O11 164°; N9-S10-C13-C14 -75°; O2 on C3 equatorial; F7 on C6 axial; N9 on C8 axial | 0.00
2: C1-O2-C3-C4 -165°; C6-C8-N9-S10 -75°; C8-N9-S10-O11 -17°; N9-S10-C13-C14 -115°; O2 on C3 equatorial; F7 on C6 axial; N9 on C8 axial | 0.01
3: C1-O2-C3-C4 -163°; C6-C8-N9-S10 -162°; C8-N9-S10-O11 -57°; N9-S10-C13-C14 86°; O2 on C3 equatorial; F7 on C6 axial; N9 on C8 axial | 0.09
4: C1-O2-C3-C4 -81°; C6-C8-N9-S10 -178°; C8-N9-S10-O11 -66°; N9-S10-C13-C14 77°; O2 on C3 equatorial; F7 on C6 axial; N9 on C8 axial | 1.87
5: C1-O2-C3-C4 58°; C6-C8-N9-S10 -72°; C8-N9-S10-O11 -17°; N9-S10-C13-C14 -113°; O2 on C3 equatorial; F7 on C6 axial; N9 on C8 axial | 7.28

**CO[C@@H]1CC[C@H](F)[C@H](NS(=O)(=O)c2ccccc2)C1**

1: C1-O2-C3-C4 -167°; C6-C8-N9-S10 151°; C8-N9-S10-O11 164°; N9-S10-C13-C14 -59°; O2 on C3 axial; F7 on C6 equatorial; N9 on C8 axial; hydrogen bond N9-H···O2 2.06 Å | 0.00
2: C1-O2-C3-C4 -166°; C6-C8-N9-S10 98°; C8-N9-S10-O11 51°; N9-S10-C13-C14 -78°; O2 on C3 equatorial; F7 on C6 axial; N9 on C8 equatorial | 0.51
3: C1-O2-C3-C4 -71°; C6-C8-N9-S10 137°; C8-N9-S10-O11 -50°; N9-S10-C13-C14 81°; O2 on C3 equatorial; F7 on C6 axial; N9 on C8 equatorial | 2.13
4: C1-O2-C3-C4 -164°; C6-C8-N9-S10 88°; C8-N9-S10-O11 -29°; N9-S10-C13-C14 67°; O2 on C3 equatorial; F7 on C6 axial; N9 on C8 equatorial | 3.51
5: C1-O2-C3-C4 -72°; C6-C8-N9-S10 88°; C8-N9-S10-O11 -162°; N9-S10-C13-C14 -115°; O2 on C3 equatorial; F7 on C6 axial; N9 on C8 equatorial | 3.54